Conformers (calculated, isolated molecules, atoms numbered as in the SMILES, hydrogens last, ±0.1 kcal/mol)

C[C@@H]1CCCC[C@@H]1NS(=O)(=O)[C@@H]1CCCN1

conformer: shape | relative energy (kcal/mol)
- 1: C6-C7-N8-S9 83°; C7-N8-S9-O10 -137°; N8-S9-C12-C13 -76°; C1 on C2 equatorial; N8 on C7 axial | 0.00
- 2: C6-C7-N8-S9 86°; C7-N8-S9-O10 -138°; N8-S9-C12-C13 -75°; C1 on C2 equatorial; N8 on C7 axial | 0.05
- 3: C6-C7-N8-S9 97°; C7-N8-S9-O10 -16°; N8-S9-C12-C13 59°; C1 on C2 axial; N8 on C7 equatorial | 0.09
- 4: C6-C7-N8-S9 150°; C7-N8-S9-O10 147°; N8-S9-C12-C13 170°; C1 on C2 axial; N8 on C7 equatorial | 0.68
- 5: C6-C7-N8-S9 139°; C7-N8-S9-O10 -39°; N8-S9-C12-C13 167°; C1 on C2 axial; N8 on C7 equatorial | 1.07

C[C@@H]1CCCC[C@@H]1NS(=O)(=O)[C@H]1CCCN1

- 1: C6-C7-N8-S9 91°; C7-N8-S9-O10 -19°; N8-S9-C12-C13 75°; C1 on C2 equatorial; N8 on C7 axial | 0.00
- 2: C6-C7-N8-S9 129°; C7-N8-S9-O10 16°; N8-S9-C12-C13 -61°; C1 on C2 equatorial; N8 on C7 axial | 0.90
- 3: C6-C7-N8-S9 87°; C7-N8-S9-O10 -148°; N8-S9-C12-C13 -170°; C1 on C2 axial; N8 on C7 equatorial | 1.01
- 4: C6-C7-N8-S9 142°; C7-N8-S9-O10 43°; N8-S9-C12-C13 -174°; C1 on C2 axial; N8 on C7 equatorial | 1.53
- 5: C6-C7-N8-S9 145°; C7-N8-S9-O10 178°; N8-S9-C12-C13 -166°; C1 on C2 axial; N8 on C7 equatorial | 1.64

C[C@@H]1CCCC[C@H]1NS(=O)(=O)[C@@H]1CCCN1

- 1: C6-C7-N8-S9 -89°; C7-N8-S9-O10 151°; N8-S9-C12-C13 -76°; C1 on C2 equatorial; N8 on C7 equatorial | 0.00
- 2: C6-C7-N8-S9 -88°; C7-N8-S9-O10 152°; N8-S9-C12-C13 -71°; C1 on C2 equatorial; N8 on C7 equatorial | 0.01
- 3: C6-C7-N8-S9 -133°; C7-N8-S9-O10 -8°; N8-S9-C12-C13 -73°; C1 on C2 equatorial; N8 on C7 equatorial | 0.63
- 4: C6-C7-N8-S9 -87°; C7-N8-S9-O10 21°; N8-S9-C12-C13 -169°; C1 on C2 equatorial; N8 on C7 equatorial | 2.18

C[C@@H]1CCCC[C@H]1NS(=O)(=O)[C@H]1CCCN1

- 1: C6-C7-N8-S9 -87°; C7-N8-S9-O10 18°; N8-S9-C12-C13 -177°; C1 on C2 equatorial; N8 on C7 equatorial | 0.00
- 2: C6-C7-N8-S9 -82°; C7-N8-S9-O10 3°; N8-S9-C12-C13 74°; C1 on C2 equatorial; N8 on C7 equatorial | 0.14
- 3: C6-C7-N8-S9 -80°; C7-N8-S9-O10 87°; N8-S9-C12-C13 -176°; C1 on C2 equatorial; N8 on C7 equatorial | 1.49
- 4: C6-C7-N8-S9 -86°; C7-N8-S9-O10 16°; N8-S9-C12-C13 -57°; C1 on C2 axial; N8 on C7 axial | 2.14
- 5: C6-C7-N8-S9 -85°; C7-N8-S9-O10 156°; N8-S9-C12-C13 -174°; C1 on C2 axial; N8 on C7 axial | 2.35